Computed reaction enthalpies from bond strengths (gas phase, 298.15 K, bond dissociation enthalpies in kcal/mol, ±0.5 kcal/mol)

CC(=O)CS(N)(=O)=O + O (water) -> CC(=O)O (acetic acid) + CS(N)(=O)=O: ΔH -10.3 kcal/mol
  broken: C-C in CC(=O)CS(N)(=O)=O 84.9, O-H in O (water) 118.6
  formed: C-O in CC(=O)O (acetic acid) 109.3, C-H in CS(N)(=O)=O 104.5